Bond dissociation enthalpies, computed (gas phase, 298.15 K, ±1.9 kJ/mol)

NCC1CCC1C=O:

bond  radicals formed                         bond dissociation enthalpy (kJ/mol)
C-H   NCC1C[CH]C1C=O + [H] (hydrogen atom)    422.9
N-H   [NH]CC1CCC1C=O + [H] (hydrogen atom)    422.6
C-H   NCC1[CH]CC1C=O + [H] (hydrogen atom)    420.1
C-H   NC[C]1CCC1C=O + [H] (hydrogen atom)     414.0
C-H   N[CH]C1CCC1C=O + [H] (hydrogen atom)    382.1
C-H   NCC1CC[C]1C=O + [H] (hydrogen atom)     373.2
C-H   NCC1CCC1[C]=O + [H] (hydrogen atom)     372.9
C-N   [NH2] (amino radical) + [CH2]C1CCC1C=O  359.0
C-C   NCC1[CH]CC1 + [CH]=O (formyl radical)   357.2
C-C   [CH2]N + O=CC1[CH]CC1                   351.8

NCC1CCC1CN:

bond  radicals formed                        bond dissociation enthalpy (kJ/mol)
N-H   [NH]CC1CCC1CN + [H] (hydrogen atom)    420.2
C-H   NCC1[CH]CC1CN + [H] (hydrogen atom)    418.7
C-H   NC[C]1CCC1CN + [H] (hydrogen atom)     418.0
C-H   N[CH]C1CCC1CN + [H] (hydrogen atom)    382.4
C-N   [NH2] (amino radical) + [CH2]C1CCC1CN  360.4
C-C   [CH2]N + NCC1[CH]CC1                   356.1